Calculated reaction thermochemistry (isolated molecules, 298.15 K, from a machine-learned potential, ±3 kJ/mol)

reaction: type; reaction enthalpy (kJ/mol); ΔG (kJ/mol)
- CC(=O)NCN=CCN(C)C + ClCl -> CC(=O)NC(Cl)N=CCN(C)C + Cl: chlorination of a saturated carbon; -126; -125
- CC(=O)NCN=CCN(C)C + C -> C=NCNC(C)=O + CCN(C)C: exchange of groups with methane; 38; 27
- CC(=O)NCN=CCN(C)C + [H][H] -> CC(=O)NCNCCN(C)C: hydrogenation of the C=N bond; -88; -48
- CC(=O)NCN=CCN(C)C + ClCl -> CC(=O)NCN=CC(Cl)N(C)C + Cl: chlorination of a saturated carbon; -135; -133
- CC(=O)NCN=CCOC(C)=O + [H][H] -> CC(=O)NCNCCOC(C)=O: hydrogenation of the C=N bond; -93; -59
- CC(=O)NCN=CCOC(C)=O + C -> CC + CC(=O)NCN=CCOC=O: exchange of groups with methane; 45; 41
- CC(=O)NCN=CCOC(C)=O + O -> CC(=O)NCN=CCO + CC(=O)O: hydrolysis of the C(=O)-O bond; 2; -6
- CC(=O)NCN=CCOC(C)=O + O -> CC(=O)O + CC(=O)OCC=NCN: hydrolysis of the C(=O)-N bond; 20; 11
- CC(=O)NCN=CCS(C)(=O)=O + C -> CC + CS(=O)(=O)CC=NCNC=O: exchange of groups with methane; 51; 51
- CC(=O)NCN=CCS(C)(=O)=O + ClCl -> CS(=O)(=O)CC=NCNC(=O)CCl + Cl: chlorination of a saturated carbon; -110; -105
- CC(=O)NCN=CCS(C)(=O)=O + ClCl -> CC(=O)NC(Cl)N=CCS(C)(=O)=O + Cl: chlorination of a saturated carbon; -118; -117
- CC(=O)NCN=CCS(C)(=O)=O + C -> CC=NCNC(C)=O + CS(C)(=O)=O: exchange of groups with methane; 13; 2
- CC(=O)NCN=CC[N+](=O)[O-] + C -> C=NCNC(C)=O + CC[N+](=O)[O-]: exchange of groups with methane; 20; 10
- CC(=O)NCN=CC[N+](=O)[O-] + O -> CC(=O)O + NCN=CC[N+](=O)[O-]: hydrolysis of the C(=O)-N bond; 19; 12
- CC(=O)NCN=CC[N+](=O)[O-] + ClCl -> CC(=O)NC(Cl)N=CC[N+](=O)[O-] + Cl: chlorination of a saturated carbon; -121; -118
- CC(=O)NCN=CC[N+](=O)[O-] + 3 [H][H] -> CC(=O)NCN=CCN + 2 O: reduction of the nitro group with hydrogen; -441; -428
- CC(=O)NCN=CCc1ccccc1 + O[N+](=O)[O-] -> CC(=O)NCN=CCc1cccc([N+](=O)[O-])c1 + O: nitration of the aromatic ring with nitric acid; -131; -124
- CC(=O)NCN=CCc1ccccc1 + O -> CC(=O)O + NCN=CCc1ccccc1: hydrolysis of the C(=O)-N bond; 21; 13
- CC(=O)NCN=CCc1ccccc1 + C -> CC=NCNC(C)=O + Cc1ccccc1: exchange of groups with methane; 11; -4
- CC(=O)NCN=CCc1ccccc1 + O[N+](=O)[O-] -> CC(=O)NCN=CCc1ccccc1[N+](=O)[O-] + O: nitration of the aromatic ring with nitric acid; -110; -105
- CC(=O)OCC=NCBr + C -> CC + O=COCC=NCBr: exchange of groups with methane; 44; 41
- CC(=O)OCC=NCBr + N -> CC(=O)OCC=NCN + Br: exchange of bromine for amino; 4; 4
- CC(=O)OCC=NCBr + [H][H] -> CC(=O)OCCNCBr: hydrogenation of the C=N bond; -123; -87
- CC(=O)OCC=NCBr + ClCl -> O=C(CCl)OCC=NCBr + Cl: chlorination of a saturated carbon; -93; -91